Bond dissociation enthalpy by substituent (computed, gas phase, 298.15 K, machine-learned potential, ±0.5 kcal/mol)

| substituent | molecule | product | bond dissociation enthalpy (kcal/mol) |
| --- | --- | --- | --- |
| aminomethyl | CC(CN)CCC(N)=O | CC([CH]CC(N)=O)CN + [H] | 96.3 |
| hydroxymethyl | CC(CO)CCC(N)=O | CC([CH]CC(N)=O)CO + [H] | 97.9 |
| dimethylamino | CC(CCC(N)=O)N(C)C | CC([CH]CC(N)=O)N(C)C + [H] | 98.2 |
| chloro | CC(Cl)CCC(N)=O | CC(Cl)[CH]CC(N)=O + [H] | 100.1 |
| acetoxy | CC(=O)OC(C)CCC(N)=O | CC(=O)OC(C)[CH]CC(N)=O + [H] | 101.1 |